Calculated geometry (isolated molecules, Å, at the energy minimum):

C[C@@]1(B(O)O)c2n[nH]nc2O[C@@H]1C(=O)O, C6H8BN3O5:

Rotational constants (GHz): 0.917, 0.582, 0.459

23
C[C@@]1(B(O)O)c2n[nH]nc2O[C@@H]1C(=O)O
C -1.012 0.227 0.827
H -1.752 -1.661 -1.047
H -0.882 -2.538 0.218
O 2.065 -1.948 0.362
C -0.765 -1.859 -0.627
H 1.566 -2.681 -0.001
C -0.090 -0.564 -0.186
B 1.376 -0.781 0.418
N -0.464 2.635 -1.687
H -2.026 -0.175 0.770
O -0.449 1.245 2.953
O -1.090 1.637 0.451
O -0.368 -0.972 2.757
C -0.567 0.109 2.272
C -0.569 1.676 -0.796
H -0.178 -2.353 -1.402
N 0.464 0.689 -2.464
N 0.176 1.976 -2.672
C -0.022 0.491 -1.247
O 1.957 0.315 0.970
H 0.386 2.426 -3.543
H 2.822 0.130 1.343
H -0.578 1.976 2.332

CCOC[C@@]1([N+](=O)[O-])C[C@@H](C(=O)O)[C@H](OC(F)(F)F)N1, C9H13F3N2O6:

Rotational constants (GHz): 0.409, 0.259, 0.199

33
CCOC[C@@]1([N+](=O)[O-])C[C@@H](C(=O)O)[C@H](OC(F)(F)F)N1
N 0.499 -0.517 0.392
C -3.851 -1.797 -1.545
C 3.496 -1.483 0.061
H -1.748 0.965 0.490
H 0.149 2.588 0.295
F 2.642 -2.495 -0.135
C 1.746 -0.204 0.995
F 4.383 -1.483 -0.912
H 1.536 2.144 -0.705
O 1.370 0.917 3.610
C 0.094 0.547 -0.467
H -3.809 -0.163 -0.136
H -1.662 1.530 -1.203
H -3.623 0.332 -1.826
H 2.553 1.752 1.437
C -1.410 0.712 -0.520
C 0.841 1.787 0.049
O 0.376 1.202 -2.711
H 1.947 -0.823 1.864
H 0.799 1.080 4.372
O -0.288 2.051 2.617
F 4.133 -1.750 1.210
O 0.932 -0.835 -2.214
O 2.887 -0.291 0.092
C 1.582 1.283 1.288
H -3.602 -2.553 -0.804
N 0.521 0.273 -1.932
H -4.932 -1.781 -1.675
O -1.952 -0.504 -0.961
C 0.763 1.473 2.546
C -3.363 -0.443 -1.096
H 0.379 -1.444 0.012
H -3.389 -2.071 -2.491

CCOC[C@@]1([N+](=O)[O-])C[C@H](C(=O)O)[C@@H](OC(F)(F)F)N1, C9H13F3N2O6:

Rotational constants (GHz): 0.404, 0.261, 0.179

33
CCOC[C@@]1([N+](=O)[O-])C[C@H](C(=O)O)[C@@H](OC(F)(F)F)N1
C 0.038 -0.838 -0.097
H 3.368 1.022 -1.276
O -2.793 -2.487 0.879
H -4.628 -1.136 1.041
H 3.557 -0.626 -1.896
H 2.368 1.720 -3.461
C 1.505 -0.527 -0.327
H -2.331 1.266 0.741
F -1.903 2.123 3.240
O -1.152 -1.739 -1.958
F -1.713 3.442 1.560
O -0.471 1.598 1.616
H 2.572 0.075 -4.075
C 2.972 0.818 -3.388
F -0.083 3.248 2.956
N -0.310 -1.955 -1.115
C -1.553 -0.582 1.690
H 2.101 -1.436 -0.211
N -0.827 0.273 -0.302
C -1.409 0.714 0.898
C -2.783 -1.345 1.247
O -3.891 -0.586 1.337
C -1.034 2.580 2.326
O 0.332 -2.987 -0.989
H -1.646 -0.376 2.754
H 1.811 0.210 0.424
H -0.385 -2.405 1.360
C -0.271 -1.327 1.323
C 2.959 0.287 -1.977
H 3.991 1.057 -3.687
H -0.545 0.949 -0.993
O 1.615 -0.002 -1.624
H 0.538 -1.028 1.986

O=[N+]([O-])Oc1ccc(Cc2ccccc2)cc1, C13H11NO3:

Rotational constants (GHz): 1.158, 0.206, 0.192

28
O=[N+]([O-])Oc1ccc(Cc2ccccc2)cc1
C 0.616 1.928 3.491
C -0.027 -0.952 -2.941
C 0.133 0.271 -2.299
C 0.777 -2.078 -0.957
H -0.120 1.184 -2.821
H 1.021 -3.003 -0.455
H 1.286 2.110 4.320
C -1.587 1.468 2.647
C -0.734 1.701 3.723
C 1.111 1.923 2.189
C -1.090 1.461 1.351
C 0.610 0.337 -0.991
H 0.296 2.441 -0.896
H -1.120 1.704 4.732
H 1.289 -0.812 0.691
H -2.639 1.290 2.820
C 0.795 1.671 -0.305
H -1.755 1.269 0.519
O 0.201 -3.338 -2.912
O -1.159 -5.011 -3.312
C 0.299 -2.110 -2.258
N -1.100 -3.955 -2.759
O -1.919 -3.354 -2.123
C 0.930 -0.850 -0.329
C 0.266 1.691 1.107
H 1.857 1.926 -0.291
H -0.401 -1.013 -3.953
H 2.164 2.101 2.012

O=C(O[C@@H](S[C@@H]1CNCN1)c1ccccc1)[C@@H]1CCc2n[nH]nc21, C16H19N5O2S:

Rotational constants (GHz): 0.348, 0.166, 0.137

43
O=C(O[C@@H](S[C@@H]1CNCN1)c1ccccc1)[C@@H]1CCc2n[nH]nc21
C 3.924 -3.614 -2.043
N 0.393 0.834 2.820
N -0.647 3.944 -1.226
C 2.865 -3.529 -2.940
C -0.167 2.982 -2.218
O 0.272 -1.118 0.160
H -3.312 -1.595 1.648
H 2.873 -4.116 -3.847
H -1.628 4.129 -1.400
N -0.040 2.013 3.267
N -0.914 1.809 -0.250
H -0.666 3.116 -3.174
H 4.759 -4.267 -2.253
H -1.923 1.718 -0.249
C -0.541 3.197 0.026
H 2.813 -1.430 0.305
H -1.163 0.991 -2.166
H -1.158 3.622 0.814
C 0.621 -1.009 -1.230
N -1.363 2.198 3.335
H 0.963 -2.624 -3.362
C -1.029 -1.054 0.469
C -2.701 -1.085 2.387
H -3.866 0.499 3.393
H -2.788 -1.611 3.337
H 0.601 2.711 3.595
C -1.820 1.035 2.887
H -3.575 0.803 1.681
O -1.928 -0.993 -0.332
S 1.145 0.667 -1.653
C 1.789 -2.691 -2.667
C 2.834 -2.018 -0.602
H 4.729 -2.923 -0.177
C 1.770 -1.936 -1.498
H -0.251 -1.270 -1.826
C -3.136 0.395 2.593
C -0.430 1.567 -1.607
H -0.663 -1.950 2.357
C -0.749 0.210 2.571
C -1.205 -1.086 1.976
H 0.904 3.128 -2.370
C 3.906 -2.858 -0.875
H 0.504 3.208 0.341

O=C(O[C@@H](S[C@H]1CNCN1)c1ccccc1)[C@@H]1CCc2n[nH]nc21, C16H19N5O2S:

Rotational constants (GHz): 0.271, 0.221, 0.144

43
O=C(O[C@@H](S[C@H]1CNCN1)c1ccccc1)[C@@H]1CCc2n[nH]nc21
C -0.742 0.619 4.520
H 0.207 3.879 -1.200
C -0.253 -1.326 -2.765
O -0.043 -0.292 -0.112
C -1.610 -2.689 -1.415
C -2.221 -0.869 3.341
C 0.652 -1.921 -1.634
N -1.525 -4.233 -0.043
H -2.278 -0.550 5.463
H -2.146 -0.671 -1.863
H 3.006 1.421 -0.572
H 0.358 2.264 -2.811
H -0.403 1.068 5.443
N -2.402 -3.549 -0.784
C -0.295 -2.903 -1.023
H 2.771 1.334 -2.818
H 2.306 4.231 -0.401
H -0.041 -1.880 -3.678
N 2.992 2.343 -0.994
H 1.194 0.919 0.996
H -1.818 -5.000 0.534
H -0.024 -0.276 -2.934
S -0.627 2.285 0.237
C -1.741 -1.549 -2.367
H -3.038 -1.577 3.344
H -2.363 -1.766 -3.233
C -1.795 -0.291 4.531
H 2.588 3.105 -2.887
H 1.566 -2.360 -2.024
O 2.189 -0.548 -0.373
H 2.076 2.970 0.804
N 0.942 2.045 -2.015
C 0.650 2.927 -0.891
C -0.123 0.949 3.323
C 0.129 0.761 0.842
C 1.055 -0.853 -0.642
C -1.600 -0.542 2.140
N -0.241 -3.893 -0.140
C -0.547 0.369 2.129
H -1.925 -1.000 1.216
C 2.046 3.182 -0.262
C 2.381 2.205 -2.296
H 0.692 1.661 3.312